## Computed bond lengths and angles (isolated molecules, atoms numbered as in the SMILES, hydrogens last)

### CC(C)(C)[C@]1(/N=C\c2ccccc2CCO)CN[C@H](C(F)F)S1

{"bond": "C1-C2", "length_angstrom": 1.531}
{"bond": "C2-C3", "length_angstrom": 1.530}
{"bond": "C2-C4", "length_angstrom": 1.531}
{"bond": "C2-C5", "length_angstrom": 1.565}
{"bond": "C5-N6", "length_angstrom": 1.457}
{"bond": "N6=C7", "length_angstrom": 1.272}
{"bond": "C7-C8", "length_angstrom": 1.489}
{"bond": "C8:C9", "length_angstrom": 1.396}
{"bond": "C9:C10", "length_angstrom": 1.389}
{"bond": "C10:C11", "length_angstrom": 1.390}
{"bond": "C11:C12", "length_angstrom": 1.390}
{"bond": "C12:C13", "length_angstrom": 1.395}
{"bond": "C13-C14", "length_angstrom": 1.508}
{"bond": "C14-C15", "length_angstrom": 1.528}
{"bond": "C15-O16", "length_angstrom": 1.412}
{"bond": "C5-C17", "length_angstrom": 1.534}
{"bond": "C17-N18", "length_angstrom": 1.466}
{"bond": "N18-C19", "length_angstrom": 1.458}
{"bond": "C19-C20", "length_angstrom": 1.519}
{"bond": "C20-F21", "length_angstrom": 1.356}
{"bond": "C20-F22", "length_angstrom": 1.364}
{"bond": "C19-S23", "length_angstrom": 1.811}
{"bond": "S23-C5", "length_angstrom": 1.855}
{"bond": "C13:C8", "length_angstrom": 1.403}

{"angle": "C1-C2-C3", "value_degrees": 108.7}
{"angle": "C1-C2-C4", "value_degrees": 109.0}
{"angle": "C1-C2-C5", "value_degrees": 108.3}
{"angle": "C3-C2-C4", "value_degrees": 107.9}
{"angle": "C3-C2-C5", "value_degrees": 112.7}
{"angle": "C4-C2-C5", "value_degrees": 110.2}
{"angle": "C2-C5-N6", "value_degrees": 106.4}
{"angle": "C2-C5-C17", "value_degrees": 112.7}
{"angle": "C2-C5-S23", "value_degrees": 110.7}
{"angle": "N6-C5-C17", "value_degrees": 120.8}
{"angle": "N6-C5-S23", "value_degrees": 102.8}
{"angle": "C17-C5-S23", "value_degrees": 102.8}
{"angle": "C5-N6-C7", "value_degrees": 129.8}
{"angle": "N6-C7-C8", "value_degrees": 133.7}

### CC(C)(C)C1(NC(=O)NCNC2(C#N)CNCNC2)CCC1

{"bond": "C1-C2", "length_angstrom": 1.531}
{"bond": "C2-C3", "length_angstrom": 1.531}
{"bond": "C2-C4", "length_angstrom": 1.529}
{"bond": "C2-C5", "length_angstrom": 1.552}
{"bond": "C5-N6", "length_angstrom": 1.458}
{"bond": "N6-C7", "length_angstrom": 1.360}
{"bond": "C7=O8", "length_angstrom": 1.221}
{"bond": "C7-N9", "length_angstrom": 1.393}
{"bond": "N9-C10", "length_angstrom": 1.441}
{"bond": "C10-N11", "length_angstrom": 1.463}
{"bond": "N11-C12", "length_angstrom": 1.451}
{"bond": "C12-C13", "length_angstrom": 1.484}
{"bond": "C13#N14", "length_angstrom": 1.158}
{"bond": "C12-C15", "length_angstrom": 1.543}
{"bond": "C15-N16", "length_angstrom": 1.448}
{"bond": "N16-C17", "length_angstrom": 1.456}
{"bond": "C17-N18", "length_angstrom": 1.455}
{"bond": "N18-C19", "length_angstrom": 1.450}
{"bond": "C5-C20", "length_angstrom": 1.551}
{"bond": "C20-C21", "length_angstrom": 1.543}
{"bond": "C21-C22", "length_angstrom": 1.544}
{"bond": "C22-C5", "length_angstrom": 1.556}
{"bond": "C19-C12", "length_angstrom": 1.544}

{"angle": "C1-C2-C3", "value_degrees": 108.3}
{"angle": "C1-C2-C4", "value_degrees": 108.7}
{"angle": "C1-C2-C5", "value_degrees": 109.5}
{"angle": "C3-C2-C4", "value_degrees": 108.2}
{"angle": "C3-C2-C5", "value_degrees": 111.4}
{"angle": "C4-C2-C5", "value_degrees": 110.6}
{"angle": "C2-C5-N6", "value_degrees": 111.4}
{"angle": "C2-C5-C20", "value_degrees": 115.8}
{"angle": "C2-C5-C22", "value_degrees": 114.1}
{"angle": "N6-C5-C20", "value_degrees": 113.9}
{"angle": "N6-C5-C22", "value_degrees": 111.5}
{"angle": "C20-C5-C22", "value_degrees": 88.2}
{"angle": "C5-N6-C7", "value_degrees": 125.0}
{"angle": "N6-C7-O8", "value_degrees": 124.6}